Bond dissociation enthalpies (computed, isolated molecules, 298.15 K, some bonds left out, machine-learned potential, ±0.02 eV)

CN(C)C#CC1NC(C(=O)OCNNCN)C(C(=O)O)CS1:

bond: radicals formed; bond dissociation enthalpy (eV)
- C-N: [CH3] + C[N]C#CC1NC(C(=O)OCNNCN)C(C(=O)O)CS1; 2.969
- C-N: C[N]C + [C]#CC1NC(C(=O)OCNNCN)C(C(=O)O)CS1; 4.990
- C-C: [C]#CN(C)C + NCNNCOC(=O)C1N[CH]SCC1C(=O)O; 4.154
- C-O: CN(C)C#CC1NC([C]=O)C(C(=O)O)CS1 + NCNNC[O]; 4.417
- C-O: CN(C)C#CC1NC(C([O])=O)C(C(=O)O)CS1 + [CH2]NNCN; 3.878
- C-N: [CH2]OC(=O)C1NC(C#CN(C)C)SCC1C(=O)O + [NH]NCN; 3.195
- N-N: CN(C)C#CC1NC(C(=O)OC[NH])C(C(=O)O)CS1 + [NH]CN; 2.942
- C-N: CN(C)C#CC1NC(C(=O)OCN[NH])C(C(=O)O)CS1 + [CH2]N; 2.889
- C-N: [CH2]NNCOC(=O)C1NC(C#CN(C)C)SCC1C(=O)O + [NH2]; 3.561
- C-C: CN(C)C#CC1NC(C(=O)OCNNCN)[CH]CS1 + O=[C]O; 4.095
- C-O: CN(C)C#CC1NC(C(=O)OCNNCN)C([C]=O)CS1 + [OH]; 4.856
- C-H: [CH2]N(C)C#CC1NC(C(=O)OCNNCN)C(C(=O)O)CS1 + [H]; 4.135
- C-H: CN(C)C#C[C]1NC(C(=O)OCNNCN)C(C(=O)O)CS1 + [H]; 3.716
- N-H: CN(C)C#CC1[N]C(C(=O)OCNNCN)C(C(=O)O)CS1 + [H]; 4.360
- C-H: CN(C)C#CC1NC(C(=O)O[CH]NNCN)C(C(=O)O)CS1 + [H]; 4.393
- N-H: CN(C)C#CC1NC(C(=O)OC[N]NCN)C(C(=O)O)CS1 + [H]; 3.650
- N-H: CN(C)C#CC1NC(C(=O)OCN[N]CN)C(C(=O)O)CS1 + [H]; 3.643
- C-H: CN(C)C#CC1NC(C(=O)OCNN[CH]N)C(C(=O)O)CS1 + [H]; 4.054
- N-H: CN(C)C#CC1NC(C(=O)OCNNC[NH])C(C(=O)O)CS1 + [H]; 4.408
- C-H: CN(C)C#CC1NC(C(=O)OCNNCN)[C](C(=O)O)CS1 + [H]; 4.154
- O-H: CN(C)C#CC1NC(C(=O)OCNNCN)C(C([O])=O)CS1 + [H]; 4.885
- C-H: CN(C)C#CC1NC(C(=O)OCNNCN)C(C(=O)O)[CH]S1 + [H]; 4.156

NC(=O)c1cc2cccc(C(N)=O)c2[nH]1:

- C-N: [NH2] + NC(=O)c1cccc2cc([C]=O)[nH]c12; 4.312
- C-C: N[C]=O + NC(=O)c1cccc2c[c][nH]c12; 4.725
- N-H: [NH]C(=O)c1cc2cccc(C(N)=O)c2[nH]1 + [H]; 4.797
- C-H: NC(=O)c1[c]c2cccc(C(N)=O)c2[nH]1 + [H]; 5.170
- C-H: NC(=O)c1cc2[c]ccc(C(N)=O)c2[nH]1 + [H]; 4.908
- C-H: NC(=O)c1cc2c[c]cc(C(N)=O)c2[nH]1 + [H]; 4.916
- C-H: NC(=O)c1cc2cc[c]c(C(N)=O)c2[nH]1 + [H]; 4.819
- N-H: [NH]C(=O)c1cccc2cc(C(N)=O)[nH]c12 + [H]; 4.796
- N-H: NC(=O)C1=Cc2cccc(C(N)=O)c2[N]1 + [H]; 3.995

C=Cc1ccc(C(F)(F)F)s1:

- C-C: [CH]=C + FC(F)(F)c1cc[c]s1; 5.301
- C-C: C=Cc1cc[c]s1 + F[C](F)F; 4.909
- C-F: C=Cc1ccc([C](F)F)s1 + [F]; 4.963
- C-H: [CH]=Cc1ccc(C(F)(F)F)s1 + [H]; 4.848
- C-H: C=[C]c1ccc(C(F)(F)F)s1 + [H]; 4.421
- C-H: C=Cc1[c]cc(C(F)(F)F)s1 + [H]; 5.044
- C-H: C=Cc1c[c]c(C(F)(F)F)s1 + [H]; 5.074

CS(=O)(=O)NCC(=O)O:

- C-S: [CH3] + O=C(O)CN[S](=O)=O; 3.246
- N-S: C[S](=O)=O + [NH]CC(=O)O; 3.227
- C-N: CS([NH])(=O)=O + [CH2]C(=O)O; 3.619
- C-C: [CH2]NS(C)(=O)=O + O=[C]O; 3.782
- C-O: CS(=O)(=O)NC[C]=O + [OH]; 4.773
- C-H: [CH2]S(=O)(=O)NCC(=O)O + [H]; 4.499
- N-H: CS(=O)(=O)[N]CC(=O)O + [H]; 4.464
- C-H: CS(=O)(=O)N[CH]C(=O)O + [H]; 3.699

O=Cc1ccc(O)nn1:

- C-C: [CH]=O + Oc1cc[c]nn1; 4.181
- C-O: O=Cc1cc[c]nn1 + [OH]; 5.077
- C-H: O=[C]c1ccc(O)nn1 + [H]; 4.072
- C-H: O=Cc1[c]cc(O)nn1 + [H]; 4.956
- C-H: O=Cc1c[c]c(O)nn1 + [H]; 4.925
- O-H: [O]c1ccc(C=O)nn1 + [H]; 4.394